# Effects of one substituent, calculated (isolated molecules, 298.15 K, machine-learned potential, ±0.02 eV)

## Bond dissociation enthalpy

substituent	molecule	product	bond dissociation enthalpy (eV)
phenyl	NCCCC(Cl)c1ccccc1	NC[CH]CC(Cl)c1ccccc1 + [H]	4.285
isopropenyl	C=C(C)C(Cl)CCCN	C=C(C)C(Cl)C[CH]CN + [H]	4.298
H	NCCCCCl	NC[CH]CCCl + [H]	4.298
propynyl	CC#CC(Cl)CCCN	CC#CC(Cl)C[CH]CN + [H]	4.301
2-furyl	NCCCC(Cl)c1ccco1	NC[CH]CC(Cl)c1ccco1 + [H]	4.301
acetyl	CC(=O)C(Cl)CCCN	CC(=O)C(Cl)C[CH]CN + [H]	4.302
methyl	CC(Cl)CCCN	CC(Cl)C[CH]CN + [H]	4.303

## Deprotonation enthalpy

substituent	molecule	product	deprotonation enthalpy (eV)
chloro	O=C(Cl)Cc1ccncc1	O=C(Cl)[CH-]c1ccncc1	14.200
hydroxymethyl	O=C(CO)Cc1ccncc1	O=C([CH-]c1ccncc1)CO	14.454
mercapto	O=C(S)Cc1ccncc1	O=C(S)[CH-]c1ccncc1	14.502
phenoxy	O=C(Cc1ccncc1)Oc1ccccc1	O=C([CH-]c1ccncc1)Oc1ccccc1	14.621
trimethylsilyl	C[Si](C)(C)C(=O)Cc1ccncc1	C[Si](C)(C)C(=O)[CH-]c1ccncc1	14.623
H	O=CCc1ccncc1	O=C[CH-]c1ccncc1	14.669
4-methylphenyl	Cc1ccc(C(=O)Cc2ccncc2)cc1	Cc1ccc(C(=O)[CH-]c2ccncc2)cc1	14.683

substituent	molecule	product	deprotonation enthalpy (eV)
nitro	O=C(OC[N+](=O)[O-])c1cccc([N+](=O)[O-])c1	O=C(O[CH-][N+](=O)[O-])c1cccc([N+](=O)[O-])c1	14.927
formyl	O=CCOC(=O)c1cccc([N+](=O)[O-])c1	O=C[CH-]OC(=O)c1cccc([N+](=O)[O-])c1	15.030
acetyl	CC(=O)COC(=O)c1cccc([N+](=O)[O-])c1	CC(=O)[CH-]OC(=O)c1cccc([N+](=O)[O-])c1	15.176
carboxy	O=C(O)COC(=O)c1cccc([N+](=O)[O-])c1	O=C(O)[CH-]OC(=O)c1cccc([N+](=O)[O-])c1	15.325
cyano	N#CCOC(=O)c1cccc([N+](=O)[O-])c1	N#C[CH-]OC(=O)c1cccc([N+](=O)[O-])c1	15.346
methylsulfonyl	CS(=O)(=O)COC(=O)c1cccc([N+](=O)[O-])c1	CS(=O)(=O)[CH-]OC(=O)c1cccc([N+](=O)[O-])c1	15.369
methoxycarbonyl	COC(=O)COC(=O)c1cccc([N+](=O)[O-])c1	COC(=O)[CH-]OC(=O)c1cccc([N+](=O)[O-])c1	15.482
carbamoyl	NC(=O)COC(=O)c1cccc([N+](=O)[O-])c1	NC(=O)[CH-]OC(=O)c1cccc([N+](=O)[O-])c1	15.576